Calculated conformers (isolated molecules, atoms numbered as in the SMILES, hydrogens last, from a machine-learned potential, ±0.4 kJ/mol):

CO/C(CC1CC1)=N\CCC(=O)O:

conformer: shape | ΔE (kJ/mol)
- 1: C1-O2-C3-C4 5°; O2-C3-C4-C5 179°; C3-C4-C5-C6 -84°; C3-N8-C9-C10 167°; N8-C9-C10-C11 59°; hydrogen bond O13-H···N8 1.76 Å | 0.00
- 2: C1-O2-C3-C4 3°; O2-C3-C4-C5 176°; C3-C4-C5-C6 153°; C3-N8-C9-C10 157°; N8-C9-C10-C11 57°; hydrogen bond O13-H···N8 1.75 Å | 1.53
- 3: C1-O2-C3-C4 13°; O2-C3-C4-C5 80°; C3-C4-C5-C6 81°; C3-N8-C9-C10 177°; N8-C9-C10-C11 59°; hydrogen bond O13-H···N8 1.78 Å | 4.27
- 4: C1-O2-C3-C4 4°; O2-C3-C4-C5 88°; C3-C4-C5-C6 -175°; C3-N8-C9-C10 -164°; N8-C9-C10-C11 -60°; hydrogen bond O13-H···N8 1.79 Å | 9.39
- 5: C1-O2-C3-C4 20°; O2-C3-C4-C5 -179°; C3-C4-C5-C6 157°; C3-N8-C9-C10 138°; N8-C9-C10-C11 -67° | 10.85

COC(=O)[C@@H]1CCCC[C@@H]2CC[C@@H]21:

- 1: C1-O2-C3-O4 -1°; O2-C3-C5-C6 -59° | 0.00
- 2: C1-O2-C3-O4 2°; O2-C3-C5-C6 -155° | 0.26
- 3: C1-O2-C3-O4 1°; O2-C3-C5-C6 -159° | 2.41
- 4: C1-O2-C3-O4 0°; O2-C3-C5-C6 61° | 3.36
- 5: C1-O2-C3-O4 2°; O2-C3-C5-C6 -140° | 5.18

COC(=O)[C@@H]1CCCC[C@H]2CC[C@@H]21:

- 1: C1-O2-C3-O4 1°; O2-C3-C5-C6 -141° | 0.00
- 2: C1-O2-C3-O4 -1°; O2-C3-C5-C6 55° | 4.73
- 3: C1-O2-C3-O4 2°; O2-C3-C5-C6 -158° | 21.76

COC(=O)[C@@H]1CCCC[C@H]2CC[C@H]21:

- 1: C1-O2-C3-O4 -2°; O2-C3-C5-C6 -82° | 0.00
- 2: C1-O2-C3-O4 0°; O2-C3-C5-C6 50° | 2.22
- 3: C1-O2-C3-O4 1°; O2-C3-C5-C6 -137° | 9.41
- 4: C1-O2-C3-O4 -1°; O2-C3-C5-C6 -60° | 10.58